# Electron affinities of radicals (calculated, isolated molecules, 298.15 K, ±2 kJ/mol)

radical	anion	electron affinity (kJ/mol)
[C]#CC1CCC=CC1c1ccccc1	[C-]#CC1CCC=CC1c1ccccc1	296.3
[O]B(O)Cc1cnon1	[O-]B(O)Cc1cnon1	353.3
C#CC1=Nc2ccc([N+](=O)[O-])cc2[N]1	C#Cc1nc2ccc([N+](=O)[O-])cc2[n-]1	393.7
[C]#Cc1nc2ccc([N+](=O)[O-])cc2[nH]1	[C-]#Cc1nc2ccc([N+](=O)[O-])cc2[nH]1	399.3
[O]C(F)(F)c1nnsn1	[O-]C(F)(F)c1nnsn1	425.7